# Effects of one substituent (computed, gas phase, 298.15 K, machine-learned potential, ±1.9 kJ/mol)

## Bond dissociation enthalpy

substituent: molecule; product; bond dissociation enthalpy (kJ/mol)
- methylthio: CSCC(=O)NCC1CC1; CSCC([NH])=O + [CH2]C1CC1; 399.6
- trifluoromethyl: O=C(CC(F)(F)F)NCC1CC1; [NH]C(=O)CC(F)(F)F + [CH2]C1CC1; 399.3
- diazomethyl: [N-]=[N+]=CCC(=O)NCC1CC1; [N-]=[N+]=CCC([NH])=O + [CH2]C1CC1; 390.1
- 4-methoxyphenyl: COc1ccc(CC(=O)NCC2CC2)cc1; COc1ccc(CC([NH])=O)cc1 + [CH2]C1CC1; 396.2
- carbamoyl: NC(=O)CC(=O)NCC1CC1; [NH]C(=O)CC(N)=O + [CH2]C1CC1; 402.1

- cyclobutyl: CCC(C)C1CCC1; [CH2]C(CC)C1CCC1 + [H]; 425.4
- methylsulfonyl: CCC(C)S(C)(=O)=O; [CH2]C(CC)S(C)(=O)=O + [H]; 420.6
- H: butane, CCCC; [CH2]CCC + [H]; 423.9
- difluoromethyl: CCC(C)C(F)F; [CH2]C(CC)C(F)F + [H]; 426.3
- 2-hydroxyethyl: CCC(C)CCO; [CH2]C(CC)CCO + [H]; 422.9

## Deprotonation enthalpy

substituent: molecule; product; deprotonation enthalpy (kJ/mol)
- ethyl: CCCC(=O)S; CC[CH-]C(=O)S; 1503.1
- 4-aminophenyl: Nc1ccc(CC(=O)S)cc1; Nc1ccc([CH-]C(=O)S)cc1; 1449.4
- H: CC(=O)S; [CH2-]C(=O)S; 1506.1
- aminomethyl: NCCC(=O)S; NC[CH-]C(=O)S; 1487.8
- 4-cyanophenyl: N#Cc1ccc(CC(=O)S)cc1; N#Cc1ccc([CH-]C(=O)S)cc1; 1378.8